# Bond dissociation enthalpy by substituent, computed (isolated molecules, 298.15 K, machine-learned potential, ±2 kJ/mol)

substituent	molecule	product	bond dissociation enthalpy (kJ/mol)
tert-butyl	CC(C)(C)c1cccc(C(C)(C)C)c1	CC(C)(C)c1[c]c(C(C)(C)C)ccc1 + [H]	459
methoxy	COc1cccc(C(C)(C)C)c1	COc1[c]c(C(C)(C)C)ccc1 + [H]	465
mercapto	CC(C)(C)c1cccc(S)c1	CC(C)(C)c1[c]c(S)ccc1 + [H]	466
amino	CC(C)(C)c1cccc(N)c1	CC(C)(C)c1[c]c(N)ccc1 + [H]	468
formyl	CC(C)(C)c1cccc(C=O)c1	CC(C)(C)c1[c]c(C=O)ccc1 + [H]	475